## Isomers, calculated (gas phase, 298.15 K, from a machine-learned potential, ±1.6 kJ/mol)

### C7H11NO2

| isomer | ΔH relative to the lowest isomer listed (kJ/mol) |
| --- | --- |
| O=C(O)C[C@@H]1C[N@@]1C1CC1 | 151 |
| CC(=O)/C=C/CNC(C)=O | 11 |
| C#C[C@@H](CN)COC(C)=O | 149 |
| CC(=O)C/C=C/C(=O)CN | 71 |
| C=C(C)C[C@@](O)(C#N)OC | 121 |
| CC(=O)[C@@H]1CC[C@H]1C(N)=O | 0 |
| C/C=C/C(=O)CNC(C)=O | 1 |
| C=C(C)/C(O)=C/C(=O)CN | 54 |

### C14H22ClNO4S

| isomer | ΔH relative to the lowest isomer listed (kJ/mol) |
| --- | --- |
| COC(=O)[C@@]1(S(=O)(=O)C2CCCCC2)CC[C@]2(Cl)NC[C@@H]12 | 89 |
| COC(=O)[C@@]1(S(=O)(=O)C2CCCCC2)CC[C@@]2(Cl)NC[C@H]21 | 8 |
| COC(=O)[C@@]1(S(=O)(=O)C2CCCCC2)CC[C@@]2(Cl)NC[C@@H]21 | 124 |
| COC(=O)[C@@]1(S(=O)(=O)C2CCCCC2)CC[C@]2(Cl)NC[C@H]12 | 0 |